## Deprotonation enthalpy by substituent, calculated (isolated molecules, 298.15 K, ±0.5 kcal/mol)

substituent	molecule	product	deprotonation enthalpy (kcal/mol)
cyclobutyl	O=C(O)NC1CCC1	O=C([O-])NC1CCC1	346.5
methyl	CNC(=O)O	CNC(=O)[O-]	348.4
oxiranyl	O=C(O)NC1CO1	O=C([O-])NC1CO1	339.5
4-methylphenyl	Cc1ccc(NC(=O)O)cc1	Cc1ccc(NC(=O)[O-])cc1	338.0
phenoxy	O=C(O)NOc1ccccc1	O=C([O-])NOc1ccccc1	331.8
4-pyridyl	O=C(O)Nc1ccncc1	O=C([O-])Nc1ccncc1	330.4
methoxycarbonyl	COC(=O)NC(=O)O	COC(=O)NC(=O)[O-]	338.5
4-(trifluoromethyl)phenyl	O=C(O)Nc1ccc(C(F)(F)F)cc1	O=C([O-])Nc1ccc(C(F)(F)F)cc1	329.4
methylsulfonyl	CS(=O)(=O)NC(=O)O	CS(=O)(=O)NC(=O)[O-]	324.4
cyano	N#CNC(=O)O	N#CNC(=O)[O-]	323.0
4-chlorophenyl	O=C(O)Nc1ccc(Cl)cc1	O=C([O-])Nc1ccc(Cl)cc1	332.9
4-nitrophenyl	O=C(O)Nc1ccc([N+](=O)[O-])cc1	O=C([O-])Nc1ccc([N+](=O)[O-])cc1	324.6